Calculated enthalpies of homolysis (gas phase, 298.15 K, ±1.8 kJ/mol)

**CSc1cscc1O**

| bond | radicals formed | enthalpy of homolysis (kJ/mol) |
| --- | --- | --- |
| C-H | CSc1cs[c]c1O + hydrogen atom, [H] | 499.0 |
| C-H | CSc1[c]scc1O + hydrogen atom, [H] | 495.1 |
| C-O | CSc1[c]csc1 + hydroxyl radical, [OH] | 480.1 |
| C-H | [CH2]Sc1cscc1O + hydrogen atom, [H] | 398.1 |
| C-S | C[S] + Oc1[c]csc1 | 386.1 |
| O-H | CSc1cscc1[O] + hydrogen atom, [H] | 349.7 |
| C-S | methyl radical, [CH3] + Oc1cscc1[S] | 263.0 |

**Cc1ccsc1**

| bond | radicals formed | enthalpy of homolysis (kJ/mol) |
| --- | --- | --- |
| C-H | Cc1[c]scc1 + hydrogen atom, [H] | 492.9 |
| C-H | Cc1c[c]sc1 + hydrogen atom, [H] | 491.7 |
| C-H | Cc1[c]csc1 + hydrogen atom, [H] | 481.9 |
| C-C | methyl radical, [CH3] + [c]1ccsc1 | 443.4 |
| C-H | [CH2]c1ccsc1 + hydrogen atom, [H] | 376.9 |